## Conformers of O=C(NC1CCCC1)[C@H]1CC[C@@H]2CCCCS[C@H]21 (computed, isolated molecules, atoms numbered as in the SMILES, hydrogens last, from a machine-learned potential, ±0.1 kcal/mol)

| conformer | shape | energy above the lowest (kcal/mol) |
| --- | --- | --- |
| 1 | O1-C2-N3-C4 -9°; C2-N3-C4-C5 168°; O1-C2-C9-C10 -40° | 0.00 |
| 2 | O1-C2-N3-C4 -4°; C2-N3-C4-C5 172°; O1-C2-C9-C10 -3° | 0.50 |
| 3 | O1-C2-N3-C4 -10°; C2-N3-C4-C5 164°; O1-C2-C9-C10 -24° | 1.26 |
| 4 | O1-C2-N3-C4 -8°; C2-N3-C4-C5 163°; O1-C2-C9-C10 -10° | 3.62 |
| 5 | O1-C2-N3-C4 -9°; C2-N3-C4-C5 -71°; O1-C2-C9-C10 12° | 3.78 |